Electron affinities of radicals (calculated, isolated molecules, 298.15 K, from a machine-learned potential, ±3 kJ/mol):

radical: anion, electron affinity (kJ/mol)
- COC[N]S(=O)(=O)CS: COC[N-]S(=O)(=O)CS, 334
- COCNS(=O)(=O)[CH]S: COCNS(=O)(=O)[CH-]S, 217
- COCNS(=O)(=O)C[S]: COCNS(=O)(=O)C[S-], 294
- N#C[CH]OC(=O)c1cccc(C(N)=O)c1: N#C[CH-]OC(=O)c1cccc(C(N)=O)c1, 200
- N#CCOC(=O)c1cccc(C([NH])=O)c1: N#CCOC(=O)c1cccc(C([NH-])=O)c1, 331
- [NH]C(=O)c1cccc(C(=O)NC[N+](=O)[O-])c1: [NH-]C(=O)c1cccc(C(=O)NC[N+](=O)[O-])c1, 341
- NC(=O)c1cccc(C(=O)[N]C[N+](=O)[O-])c1: NC(=O)c1cccc(C(=O)[N-]C[N+](=O)[O-])c1, 380